Geometry (calculated, gas phase, Å, at the energy minimum)

38
C14H19NO3S
C -2.001 0.273 1.170
N -2.422 0.299 -1.189
H -0.828 -2.335 -0.914
O -3.336 -1.098 2.601
H 2.396 0.572 3.230
H -2.814 0.355 -3.201
O 0.427 -1.425 -2.288
H -1.065 2.052 -3.721
C -1.695 0.783 -0.167
C -3.014 -0.572 1.398
H 3.762 0.140 2.181
C 0.119 2.313 0.786
H -0.404 -1.095 -2.633
C 1.220 -2.539 -0.315
C 0.147 -2.490 -1.385
H -3.670 -0.912 0.611
H 0.178 -1.035 0.788
H 2.916 -0.354 -0.351
C 1.913 -0.072 -0.021
H 0.323 2.929 -1.833
S 2.067 -1.578 2.149
H -2.704 -0.790 3.257
H 1.028 -3.420 0.301
H 2.203 -2.672 -0.772
C -0.680 1.740 -0.363
H -0.551 2.853 1.456
C -2.190 0.765 -2.416
O 0.781 1.369 1.608
H 1.377 0.326 -0.877
C -0.455 2.196 -1.655
C 2.042 0.913 1.129
H -1.357 0.575 1.986
H 0.842 3.033 0.387
C 2.678 0.138 2.275
C -1.218 1.713 -2.708
H 0.119 -3.440 -1.924
C 1.212 -1.292 0.558
H 2.654 1.783 0.861
SMILES: O/C=C/c1ncccc1CO[C@H]1CS[C@H](CCO)C1

38
C14H19NO3S
H 3.590 0.894 1.689
O -0.163 -0.992 -0.408
H -1.212 1.224 -0.715
C -4.032 -0.227 2.477
C -3.864 -1.577 2.230
C 2.136 -0.973 -0.856
H 1.126 -0.712 -3.499
H 2.905 -1.274 -1.572
H -2.861 -2.991 0.954
H -0.419 -0.112 -2.891
H 5.156 1.330 1.012
S 1.416 1.257 -2.126
C 4.265 0.716 0.853
C -2.375 -0.977 0.438
H 0.664 -2.295 -1.776
H -3.359 2.472 1.691
C 2.204 0.535 -0.636
C -1.493 -1.362 -0.710
H -1.552 -2.444 -0.877
O -2.976 3.260 1.233
H -4.685 0.116 3.269
C 0.768 -1.255 -1.443
H 4.228 0.830 -1.300
C -2.588 0.381 0.768
C 0.620 -0.300 -2.627
C -3.018 -1.945 1.187
H -1.838 -0.864 -1.622
N -3.417 0.727 1.775
C 3.597 1.117 -0.453
H 1.584 0.800 0.222
H -1.647 3.532 -0.265
O 4.598 -0.664 0.919
H 2.293 -1.519 0.072
C -2.159 2.767 0.302
H 3.531 2.208 -0.470
H 5.295 -0.831 0.281
C -1.941 1.458 0.045
H -4.377 -2.313 2.829
SMILES: O/C=C\c1ncccc1CO[C@H]1CS[C@H](CCO)C1

22
C8H12O2
C 1.296 0.505 0.160
O 0.265 0.569 -2.985
C 0.442 -0.125 -2.013
H 0.972 -1.091 -2.101
C 1.804 -2.136 2.706
H -1.040 1.749 0.475
H -0.482 -0.627 -0.189
C -2.271 1.153 -1.161
H -0.460 2.279 -1.105
O -2.841 0.074 -0.423
C 1.218 -1.444 1.721
C 1.802 -0.238 1.156
H 2.735 0.085 1.606
H -2.175 0.891 -2.215
H -2.900 2.043 -1.082
H 0.269 -1.788 1.330
H 1.351 -3.026 3.115
C 0.027 0.243 -0.604
C -0.911 1.446 -0.565
H 1.845 1.388 -0.150
H -3.699 -0.129 -0.797
H 2.753 -1.821 3.121
SMILES: C=C/C=C\[C@H](C=O)CCO